Enthalpies of isomers, calculated (isolated molecules, 298.15 K, from a machine-learned potential, ±0.3 kcal/mol)

C12H22F3NO4S:

isomer: relative enthalpy (kcal/mol)
- CCCN(C)[C@@]1(S)C[C@](OCO)(C(F)(F)F)[C@H](CO)CO1: 3.0
- CCCN(C)[C@@]1(S)C[C@@](OCO)(C(F)(F)F)[C@H](CO)CO1: 0.6
- CCCN(C)[C@@]1(S)C[C@@](OCO)(C(F)(F)F)[C@@H](CO)CO1: 0.0

C6H7F3N6:

- C[C@@H](c1nnnn1C#N)[C@@H](N)C(F)(F)F: 0.7
- C[C@@H](c1nnnn1C#N)[C@H](N)C(F)(F)F: 0.0

C15H21NO:

- CN(C)[C@@H]1CCC(=O)[C@@H](Cc2ccccc2)C1: 1.7
- CN(C)[C@@H]1CCC(=O)[C@H](Cc2ccccc2)C1: 0.0

C8H20N4O2Si:

- C[Si](C)(C)[C@@H]1CCN[C@@H](NN)[C@H]1[N+](=O)[O-]: 1.3
- C[Si](C)(C)[C@@H]1CCN[C@@H](NN)[C@@H]1[N+](=O)[O-]: 1.2
- C[Si](C)(C)[C@@H]1CCN[C@H](NN)[C@@H]1[N+](=O)[O-]: 0.6
- C[Si](C)(C)[C@@H]1CCN[C@H](NN)[C@H]1[N+](=O)[O-]: 0.0

C13H27N7O2:

- CNCCN[C@@H]1[N@@](CN)[C@@]1(OCC#N)O[C@H]1CC[C@@H](NN)C1: 2.8
- CNCCN[C@@H]1[N@@](CN)[C@]1(OCC#N)O[C@@H]1CC[C@@H](NN)C1: 2.6
- CNCCN[C@@H]1[N@@](CN)[C@@]1(OCC#N)O[C@H]1CC[C@H](NN)C1: 2.4
- CNCCN[C@@H]1[N@@](CN)[C@]1(OCC#N)O[C@@H]1CC[C@H](NN)C1: 0.0

C9H12O3:

- C=C/C=C(/CCO)C(=O)[C@@H]1CO1: 1.8
- C=C/C=C(\CCO)C(=O)[C@@H]1CO1: 0.0

C10H13ClFN5O4S:

- C#C[C@@H](C)C(=O)N[C@@H](COCO)O[C@](S)(Cl)n1nnnc1F: 4.6
- C#C[C@@H](C)C(=O)N[C@H](COCO)O[C@](S)(Cl)n1nnnc1F: 4.0
- C#C[C@@H](C)C(=O)N[C@H](COCO)O[C@@](S)(Cl)n1nnnc1F: 3.1
- C#C[C@@H](C)C(=O)N[C@@H](COCO)O[C@@](S)(Cl)n1nnnc1F: 0.0

C6H7NO2:

- N#C[C@@H]1C[C@H]1CC(=O)O: 0.8
- N#C[C@@H]1C[C@@H]1CC(=O)O: 0.0